# Electron affinities of radicals (computed, isolated molecules, 298.15 K, ±0.5 kcal/mol)

radical: anion | electron affinity (kcal/mol)
- COCC(O)C(=O)[CH]O: COCC(O)C(=O)[CH-]O | 41.4
- COC[C](O)C(=O)CO: COC[C-](O)C(=O)CO | 45.7
- CC(=O)n1ccc([O])c1: CC(=O)n1ccc([O-])c1 | 46.5
- [CH2]C(=O)n1ccc(O)c1: [CH2-]C(=O)n1ccc(O)c1 | 52.2
- [O]Cc1nc(F)co1: [O-]Cc1nc(F)co1 | 56.4
- COCC(O)C(=O)C[O]: COCC(O)C(=O)C[O-] | 61.0
- COCC([O])C(=O)CO: COCC([O-])C(=O)CO | 69.4